Conformers, calculated (isolated molecules, atoms numbered as in the SMILES, hydrogens last, ±0.004 eV)

Fc1ccc(-c2nccc(-c3ccco3)n2)cc1:

conformer: shape, relative energy (eV)
1: C4-C5-C6-N7 -180°; C9-C10-C11-C12 -180°, 0.000
2: C4-C5-C6-N7 0°; C9-C10-C11-C12 -1°, 0.099

C[C@@H](O)[C@@H](O)C(N)=O:

1: C1-C2-O3-H13 37°; C1-C2-C4-O5 50°; C2-C4-O5-H15 132°; C2-C4-C6-N7 52°; C4-C6-N7-H16 -13°; hydrogen bond O5-H···O8 1.92 Å; hydrogen bond N7-H···O3 2.01 Å, 0.000
2: C1-C2-O3-H13 171°; C1-C2-C4-O5 54°; C2-C4-O5-H15 -67°; C2-C4-C6-N7 -136°; C4-C6-N7-H16 5°; hydrogen bond O3-H···O8 1.92 Å, 0.029
3: C1-C2-O3-H13 73°; C1-C2-C4-O5 -67°; C2-C4-O5-H15 114°; C2-C4-C6-N7 67°; C4-C6-N7-H16 178°; hydrogen bond O3-H···O5 2.27 Å; hydrogen bond O5-H···O8 1.98 Å, 0.065
4: C1-C2-O3-H13 56°; C1-C2-C4-O5 163°; C2-C4-O5-H15 44°; C2-C4-C6-N7 -155°; C4-C6-N7-H16 176°; hydrogen bond O3-H···O8 2.30 Å, 0.074
5: C1-C2-O3-H13 178°; C1-C2-C4-O5 175°; C2-C4-O5-H15 124°; C2-C4-C6-N7 71°; C4-C6-N7-H16 -178°; hydrogen bond O5-H···O8 1.91 Å, 0.100

C[C@@H](O)[C@H](O)C(N)=O:

1: C1-C2-O3-H13 -55°; C1-C2-C4-O5 69°; C2-C4-O5-H15 -128°; C2-C4-C6-N7 -58°; C4-C6-N7-H16 176°; hydrogen bond O5-H···O8 1.94 Å; hydrogen bond N7-H···O3 2.08 Å, 0.000
2: C1-C2-O3-H13 -160°; C1-C2-C4-O5 -59°; C2-C4-O5-H15 -41°; C2-C4-C6-N7 150°; C4-C6-N7-H16 -8°, 0.019
3: C1-C2-O3-H13 38°; C1-C2-C4-O5 -169°; C2-C4-O5-H15 34°; C2-C4-C6-N7 105°; C4-C6-N7-H16 10°; hydrogen bond O5-H···O3 2.05 Å, 0.059
4: C1-C2-O3-H13 169°; C1-C2-C4-O5 -170°; C2-C4-O5-H15 -102°; C2-C4-C6-N7 -84°; C4-C6-N7-H16 180°; hydrogen bond O3-H···O5 2.15 Å; hydrogen bond O5-H···O8 2.01 Å, 0.075
5: C1-C2-O3-H13 -58°; C1-C2-C4-O5 -70°; C2-C4-O5-H15 -35°; C2-C4-C6-N7 131°; C4-C6-N7-H16 177°; hydrogen bond O5-H···O3 2.07 Å, 0.076

NC(=O)C/C=C/c1cccc(Cl)c1:

1: H14-N1-C2-O3 176°; N1-C2-C4-C5 31°; C2-C4-C5-C6 -111°; C5-C6-C7-C8 -167°, 0.000
2: H14-N1-C2-O3 -178°; N1-C2-C4-C5 -33°; C2-C4-C5-C6 112°; C5-C6-C7-C8 -13°, 0.001
3: H14-N1-C2-O3 -4°; N1-C2-C4-C5 -133°; C2-C4-C5-C6 130°; C5-C6-C7-C8 13°, 0.028
4: H14-N1-C2-O3 7°; N1-C2-C4-C5 121°; C2-C4-C5-C6 -125°; C5-C6-C7-C8 -9°, 0.029